Calculated deprotonation enthalpies (gas phase, 298.15 K, machine-learned potential, ±0.5 kcal/mol):

CCC(=O)NO:

ion formed	atom	deprotonation enthalpy (kcal/mol)
CCC(=O)[N-]O	N	343.6
CCC(=O)N[O-]	O	354.7
C[CH-]C(=O)NO	C	365.2

COC(=O)CC(=O)NO:

ion formed	atom	deprotonation enthalpy (kcal/mol)
COC(=O)[CH-]C(=O)NO	C	338.1
COC(=O)CC(=O)[N-]O	N	340.1
COC(=O)CC(=O)N[O-]	O	350.7

COCCC(=O)NO:

ion formed	atom	deprotonation enthalpy (kcal/mol)
COCCC(=O)[N-]O	N	343.0
COCCC(=O)N[O-]	O	354.1
COC[CH-]C(=O)NO	C	358.6

CP(C)CC(=O)NO:

ion formed	atom	deprotonation enthalpy (kcal/mol)
CP(C)CC(=O)[N-]O	N	339.0
CP(C)CC(=O)N[O-]	O	348.9
CP(C)[CH-]C(=O)NO	C	352.1

CS(=O)(=O)CC(=O)NO:

ion formed	atom	deprotonation enthalpy (kcal/mol)
CS(=O)(=O)CC(=O)[N-]O	N	329.8
CS(=O)(=O)[CH-]C(=O)NO	C	337.9
CS(=O)(=O)CC(=O)N[O-]	O	339.6
[CH2-]S(=O)(=O)CC(=O)NO	C	352.3

CS(=O)CC(=O)NO:

ion formed	atom	deprotonation enthalpy (kcal/mol)
CS(=O)CC(=O)[N-]O	N	333.8
CS(=O)CC(=O)N[O-]	O	346.6
CS(=O)[CH-]C(=O)NO	C	349.5
[CH2-]S(=O)CC(=O)NO	C	360.5